## Electron affinities of radicals, computed (gas phase, 298.15 K, machine-learned potential, ±0.6 kcal/mol)

radical	anion	electron affinity (kcal/mol)
OCc1cccc([N]CC(F)(F)F)c1	OCc1cccc([N-]CC(F)(F)F)c1	52.6
[O]Cc1cccc(NCC(F)(F)F)c1	[O-]Cc1cccc(NCC(F)(F)F)c1	53.3